Computed bond strengths (isolated molecules, 298.15 K, ±0.5 kcal/mol):

CSc1cccc(C(=O)CC#N)c1:

bond: radicals formed | bond dissociation enthalpy (kcal/mol)
C-H: CSc1[c]ccc(C(=O)CC#N)c1 + hydrogen atom, [H] | 113.6
C-H: CSc1c[c]cc(C(=O)CC#N)c1 + hydrogen atom, [H] | 113.3
C-H: CSc1cc[c]c(C(=O)CC#N)c1 + hydrogen atom, [H] | 112.6
C-C: [CH2]C(=O)c1cccc(SC)c1 + [C]#N | 112.1
C-H: CSc1[c]c(C(=O)CC#N)ccc1 + hydrogen atom, [H] | 110.8
C-C: CSc1c[c]ccc1 + N#CC[C]=O | 100.1
C-H: [CH2]Sc1cccc(C(=O)CC#N)c1 + hydrogen atom, [H] | 94.7
C-H: CSc1cccc(C(=O)[CH]C#N)c1 + hydrogen atom, [H] | 90.4
C-S: C[S] + N#CCC(=O)c1c[c]ccc1 | 87.1
C-C: CSc1cccc([C]=O)c1 + [CH2]C#N | 74.6
C-S: methyl radical, [CH3] + N#CCC(=O)c1cccc([S])c1 | 69.1

CS(=O)(=O)CC(O)CC#N:

C-C: [CH2]C(O)CS(C)(=O)=O + [C]#N | 122.0
O-H: CS(=O)(=O)CC([O])CC#N + hydrogen atom, [H] | 110.6
C-H: [CH2]S(=O)(=O)CC(O)CC#N + hydrogen atom, [H] | 105.7
C-H: CS(=O)(=O)[CH]C(O)CC#N + hydrogen atom, [H] | 102.9
C-O: CS(=O)(=O)C[CH]CC#N + hydroxyl radical, [OH] | 96.8
C-H: CS(=O)(=O)CC(O)[CH]C#N + hydrogen atom, [H] | 95.2
C-C: [CH2]S(C)(=O)=O + N#CC[CH]O | 92.5
C-H: CS(=O)(=O)C[C](O)CC#N + hydrogen atom, [H] | 92.4
C-C: CS(=O)(=O)C[CH]O + [CH2]C#N | 77.6
C-S: C[S](=O)=O + [CH2]C(O)CC#N | 74.3
C-S: methyl radical, [CH3] + N#CCC(O)C[S](=O)=O | 73.4

C1CNCCC2NCOC2C1:

C-H: [CH]1CNCCCC2OCNC12 + hydrogen atom, [H] | 99.4
C-H: [CH]1CCNCCC2NCOC12 + hydrogen atom, [H] | 97.8
C-H: [CH]1CNCCC2NCOC2C1 + hydrogen atom, [H] | 97.4
C-H: [CH]1CC2NCOC2CCCN1 + hydrogen atom, [H] | 95.2
C-H: C1CNCCC2NCO[C]2C1 + hydrogen atom, [H] | 94.0
C-H: C1CNCC[C]2NCOC2C1 + hydrogen atom, [H] | 93.5
N-H: C1C[N]CCC2NCOC2C1 + hydrogen atom, [H] | 93.1
N-H: C1CNCCC2[N]COC2C1 + hydrogen atom, [H] | 93.1
C-H: [CH]1NC2CCNCCCC2O1 + hydrogen atom, [H] | 93.0
C-H: [CH]1CCC2OCNC2CCN1 + hydrogen atom, [H] | 90.0

CN(C)COc1cccc(-c2ccccc2)c1:

C-C: CN(C)COc1c[c]ccc1 + phenyl radical, [c]1ccccc1 | 117.7
C-H: CN(C)COc1cc[c]c(-c2ccccc2)c1 + hydrogen atom, [H] | 113.5
C-H: CN(C)COc1cccc(-c2cc[c]cc2)c1 + hydrogen atom, [H] | 112.9
C-H: CN(C)COc1cccc(-c2[c]cccc2)c1 + hydrogen atom, [H] | 112.6
C-H: CN(C)COc1[c]ccc(-c2ccccc2)c1 + hydrogen atom, [H] | 112.6
C-H: CN(C)COc1cccc(-c2c[c]ccc2)c1 + hydrogen atom, [H] | 112.5
C-H: CN(C)COc1c[c]cc(-c2ccccc2)c1 + hydrogen atom, [H] | 112.4
C-H: CN(C)COc1[c]c(-c2ccccc2)ccc1 + hydrogen atom, [H] | 112.1
C-O: CN(C)C[O] + [c]1cccc(-c2ccccc2)c1 | 101.4
C-H: CN(C)[CH]Oc1cccc(-c2ccccc2)c1 + hydrogen atom, [H] | 94.1
C-H: [CH2]N(C)COc1cccc(-c2ccccc2)c1 + hydrogen atom, [H] | 93.6
C-N: C[N]C + [CH2]Oc1cccc(-c2ccccc2)c1 | 81.9
C-N: methyl radical, [CH3] + C[N]COc1cccc(-c2ccccc2)c1 | 81.1
C-O: [CH2]N(C)C + [O]c1cccc(-c2ccccc2)c1 | 63.1